## Bonds broken and formed, computed (isolated molecules, 298.15 K, bond dissociation enthalpies in kcal/mol, ±0.5 kcal/mol)

C#CO (hydroxyacetylene) + Br (hydrogen bromide) → C#CBr (bromoacetylene) + O (water); broken C-O in C#CO (hydroxyacetylene) 122.4, Br-H in Br (hydrogen bromide) 87.2; formed C-Br in C#CBr (bromoacetylene) 95.3, O-H in O (water) 118.6; ΔH 209.6 - 213.9 = -4.3 kcal/mol

O=C([SiH3])C=CCO + O (water) → O=C([SiH3])C=CO + CO (methanol); broken C-C in O=C([SiH3])C=CCO 97.5, O-H in O (water) 118.6; formed C-O in O=C([SiH3])C=CO 118.7, C-H in CO (methanol) 96.0; ΔH 216.1 - 214.7 = 1.4 kcal/mol

CCCC=NCBr + OO (hydrogen peroxide) → CCO (ethanol) + OCC=NCBr; broken C-C in CCCC=NCBr 77.5, O-O in OO (hydrogen peroxide) 50.1; formed C-O in CCO (ethanol) 93.9, C-O in OCC=NCBr 83.9; ΔH 127.6 - 177.8 = -50.2 kcal/mol